Calculated reaction enthalpies from bond strengths (gas phase, 298.15 K, bond dissociation enthalpies in kcal/mol, from a machine-learned potential, ±0.5 kcal/mol)

CC(C)(C)COB(O)O + hydrogen chloride, Cl -> CC(C)(Cl)COB(O)O + methane, C; broken C-C in CC(C)(C)COB(O)O 88.9, Cl-H in hydrogen chloride, Cl 103.0; formed C-Cl in CC(C)(Cl)COB(O)O 86.0, C-H in methane, C 104.7; ΔH 191.9 - 190.7 = 1.2 kcal/mol

N#Cc1cnoc1C=O + hydrogen chloride, Cl -> N#Cc1cnoc1Cl + formaldehyde, C=O; broken C-C in N#Cc1cnoc1C=O 101.1, Cl-H in hydrogen chloride, Cl 103.0; formed C-Cl in N#Cc1cnoc1Cl 100.0, C-H in formaldehyde, C=O 88.1; ΔH 204.1 - 188.1 = 16.0 kcal/mol

NCc1cc(N)[nH]n1 + hydrogen sulfide, S -> NS + NCc1cc[nH]n1; broken N-C in NCc1cc(N)[nH]n1 108.2, S-H in hydrogen sulfide, S 90.9; formed N-S in NS 66.6, C-H in NCc1cc[nH]n1 118.9; ΔH 199.1 - 185.5 = 13.6 kcal/mol

NCCCC1CC1 + bromine, BrBr -> NCCCBr + bromocyclopropane, BrC1CC1; broken C-C in NCCCC1CC1 98.1, Br-Br in bromine, BrBr 46.0; formed C-Br in NCCCBr 72.0, C-Br in bromocyclopropane, BrC1CC1 77.5; ΔH 144.1 - 149.5 = -5.4 kcal/mol

CC(=O)NCC(C)Br + methane, C -> CCC(C)Br + acetamide, CC(N)=O; broken C-N in CC(=O)NCC(C)Br 95.1, C-H in methane, C 104.7; formed C-C in CCC(C)Br 87.9, N-H in acetamide, CC(N)=O 111.6; ΔH 199.8 - 199.5 = 0.3 kcal/mol